Isomers (calculated, gas phase, 298.15 K)

**C9H12BrClN4O2S (±0.8 kcal/mol)**

| isomer | enthalpy above the lowest of these (kcal/mol) |
| --- | --- |
| C=C([C@H]1[C@H](CO)S[C@H](Br)N(C=O)[C@@H]1Cl)N(N)C#N | 40.3 |
| COC(=O)[C@H](NN)Sc1cc(N)c(Br)c(N)c1Cl | 0.0 |

**C9H15OP (±0.2 kcal/mol)**

| isomer | enthalpy above the lowest of these (kcal/mol) |
| --- | --- |
| CP(C)CC(=O)/C=C\C1CC1 | 1.6 |
| CP(C)CC(=O)/C=C/C1CC1 | 0.0 |

**C5H8N2O3 (±0.2 kcal/mol)**

| isomer | enthalpy above the lowest of these (kcal/mol) |
| --- | --- |
| NC(=O)[C@H]1NC(=O)[C@@H]1CO | 0.5 |
| NC(=O)[C@H]1NC(=O)[C@H]1CO | 0.0 |